Calculated acidities (gas phase, 298.15 K, from a machine-learned potential, ±2 kJ/mol):

NCC(O)CO[N+](=O)[O-]

| ion formed | atom | deprotonation enthalpy (kJ/mol) |
| --- | --- | --- |
| NCC([O-])CO[N+](=O)[O-] | O | 1500 |

C#CC1CCCC(C(C)C)N1

| ion formed | atom | deprotonation enthalpy (kJ/mol) |
| --- | --- | --- |
| [C-]#CC1CCCC(C(C)C)N1 | C | 1569 |
| C#CC1CCCC(C(C)C)[N-]1 | N | 1594 |

NC1NC(S)CCS1

| ion formed | atom | deprotonation enthalpy (kJ/mol) |
| --- | --- | --- |
| NC1NC([S-])CCS1 | S | 1437 |